Interaction energies of CBC(C)C and thiophene, c1ccsc1, B···C, computed (isolated molecules, molecules kept rigid in the shapes that they have in contact, zero with the same shapes far apart, machine-learned potential, ±0.4 kJ/mol):

distance (Å),energy (kJ/mol)
2.67,-9
2.87,-18
3.07,-21
3.27,-20
3.47,-17
3.77,-13
4.07,-9
4.57,-5
5.07,-3
6.07,-1
7.07,-1
9.07,0